Effects of one substituent (calculated, isolated molecules, 298.15 K, ±0.02 eV)

Bond dissociation enthalpy

{"substituent": "acetoxy", "molecule": "CC(=O)OCC(O)Cc1ccccc1", "product": "CC(=O)OC[CH]O + [CH2]c1ccccc1", "bond_dissociation_enthalpy_ev": 3.110}
{"substituent": "bromo", "molecule": "OC(CBr)Cc1ccccc1", "product": "O[CH]CBr + [CH2]c1ccccc1", "bond_dissociation_enthalpy_ev": 3.144}
{"substituent": "nitrooxy", "molecule": "O=[N+]([O-])OCC(O)Cc1ccccc1", "product": "O=[N+]([O-])OC[CH]O + [CH2]c1ccccc1", "bond_dissociation_enthalpy_ev": 3.174}
{"substituent": "methylsulfonyl", "molecule": "CS(=O)(=O)CC(O)Cc1ccccc1", "product": "CS(=O)(=O)C[CH]O + [CH2]c1ccccc1", "bond_dissociation_enthalpy_ev": 3.185}
{"substituent": "aminomethyl", "molecule": "NCCC(O)Cc1ccccc1", "product": "NCC[CH]O + [CH2]c1ccccc1", "bond_dissociation_enthalpy_ev": 3.192}
{"substituent": "dimethylamino", "molecule": "CN(C)CC(O)Cc1ccccc1", "product": "CN(C)C[CH]O + [CH2]c1ccccc1", "bond_dissociation_enthalpy_ev": 3.204}
{"substituent": "methylthio", "molecule": "CSCC(O)Cc1ccccc1", "product": "CSC[CH]O + [CH2]c1ccccc1", "bond_dissociation_enthalpy_ev": 3.209}
{"substituent": "amino", "molecule": "NCC(O)Cc1ccccc1", "product": "NC[CH]O + [CH2]c1ccccc1", "bond_dissociation_enthalpy_ev": 3.212}
{"substituent": "hydroxymethyl", "molecule": "OCCC(O)Cc1ccccc1", "product": "O[CH]CCO + [CH2]c1ccccc1", "bond_dissociation_enthalpy_ev": 3.212}
{"substituent": "acetamido", "molecule": "CC(=O)NCC(O)Cc1ccccc1", "product": "CC(=O)NC[CH]O + [CH2]c1ccccc1", "bond_dissociation_enthalpy_ev": 3.224}
{"substituent": "nitro", "molecule": "O=[N+]([O-])CC(O)Cc1ccccc1", "product": "O=[N+]([O-])C[CH]O + [CH2]c1ccccc1", "bond_dissociation_enthalpy_ev": 3.232}
{"substituent": "mercapto", "molecule": "OC(CS)Cc1ccccc1", "product": "O[CH]CS + [CH2]c1ccccc1", "bond_dissociation_enthalpy_ev": 3.233}
{"substituent": "chloro", "molecule": "OC(CCl)Cc1ccccc1", "product": "O[CH]CCl + [CH2]c1ccccc1", "bond_dissociation_enthalpy_ev": 3.238}
{"substituent": "tert-butyl", "molecule": "CC(C)(C)CC(O)Cc1ccccc1", "product": "CC(C)(C)C[CH]O + [CH2]c1ccccc1", "bond_dissociation_enthalpy_ev": 3.240}
{"substituent": "carbamoyl", "molecule": "NC(=O)CC(O)Cc1ccccc1", "product": "NC(=O)C[CH]O + [CH2]c1ccccc1", "bond_dissociation_enthalpy_ev": 3.244}
{"substituent": "fluoro", "molecule": "OC(CF)Cc1ccccc1", "product": "O[CH]CF + [CH2]c1ccccc1", "bond_dissociation_enthalpy_ev": 3.259}
{"substituent": "acetyl", "molecule": "CC(=O)CC(O)Cc1ccccc1", "product": "CC(=O)C[CH]O + [CH2]c1ccccc1", "bond_dissociation_enthalpy_ev": 3.259}
{"substituent": "vinyl", "molecule": "C=CCC(O)Cc1ccccc1", "product": "C=CC[CH]O + [CH2]c1ccccc1", "bond_dissociation_enthalpy_ev": 3.260}
{"substituent": "methoxy", "molecule": "COCC(O)Cc1ccccc1", "product": "COC[CH]O + [CH2]c1ccccc1", "bond_dissociation_enthalpy_ev": 3.260}
{"substituent": "methoxycarbonyl", "molecule": "COC(=O)CC(O)Cc1ccccc1", "product": "COC(=O)C[CH]O + [CH2]c1ccccc1", "bond_dissociation_enthalpy_ev": 3.263}
{"substituent": "formyl", "molecule": "O=CCC(O)Cc1ccccc1", "product": "O=CC[CH]O + [CH2]c1ccccc1", "bond_dissociation_enthalpy_ev": 3.270}
{"substituent": "hydroxy", "molecule": "OCC(O)Cc1ccccc1", "product": "O[CH]CO + [CH2]c1ccccc1", "bond_dissociation_enthalpy_ev": 3.271}
{"substituent": "carboxy", "molecule": "O=C(O)CC(O)Cc1ccccc1", "product": "O=C(O)C[CH]O + [CH2]c1ccccc1", "bond_dissociation_enthalpy_ev": 3.272}
{"substituent": "cyclopropyl", "molecule": "OC(Cc1ccccc1)CC1CC1", "product": "O[CH]CC1CC1 + [CH2]c1ccccc1", "bond_dissociation_enthalpy_ev": 3.273}
{"substituent": "trifluoromethyl", "molecule": "OC(Cc1ccccc1)CC(F)(F)F", "product": "O[CH]CC(F)(F)F + [CH2]c1ccccc1", "bond_dissociation_enthalpy_ev": 3.274}
{"substituent": "azidocarbonyl", "molecule": "[N-]=[N+]=NC(=O)CC(O)Cc1ccccc1", "product": "[N-]=[N+]=NC(=O)C[CH]O + [CH2]c1ccccc1", "bond_dissociation_enthalpy_ev": 3.277}
{"substituent": "H", "molecule": "CC(O)Cc1ccccc1", "product": "C[CH]O + [CH2]c1ccccc1", "bond_dissociation_enthalpy_ev": 3.288}
{"substituent": "ethyl", "molecule": "CCCC(O)Cc1ccccc1", "product": "CCC[CH]O + [CH2]c1ccccc1", "bond_dissociation_enthalpy_ev": 3.290}
{"substituent": "phenyl", "molecule": "OC(Cc1ccccc1)Cc1ccccc1", "product": "O[CH]Cc1ccccc1 + [CH2]c1ccccc1", "bond_dissociation_enthalpy_ev": 3.294}
{"substituent": "isopropyl", "molecule": "CC(C)CC(O)Cc1ccccc1", "product": "CC(C)C[CH]O + [CH2]c1ccccc1", "bond_dissociation_enthalpy_ev": 3.295}
{"substituent": "benzyl", "molecule": "OC(CCc1ccccc1)Cc1ccccc1", "product": "O[CH]CCc1ccccc1 + [CH2]c1ccccc1", "bond_dissociation_enthalpy_ev": 3.311}
{"substituent": "methyl", "molecule": "CCC(O)Cc1ccccc1", "product": "CC[CH]O + [CH2]c1ccccc1", "bond_dissociation_enthalpy_ev": 3.311}
{"substituent": "ethynyl", "molecule": "C#CCC(O)Cc1ccccc1", "product": "C#CC[CH]O + [CH2]c1ccccc1", "bond_dissociation_enthalpy_ev": 3.312}
{"substituent": "cyano", "molecule": "N#CCC(O)Cc1ccccc1", "product": "N#CC[CH]O + [CH2]c1ccccc1", "bond_dissociation_enthalpy_ev": 3.361}

Deprotonation enthalpy

{"substituent": "phenoxy", "molecule": "O=C(COC(F)(F)F)NCOc1ccccc1", "product": "O=C(COC(F)(F)F)[N-]COc1ccccc1", "deprotonation_enthalpy_ev": 14.837}
{"substituent": "acetyl", "molecule": "CC(=O)CNC(=O)COC(F)(F)F", "product": "CC(=O)C[N-]C(=O)COC(F)(F)F", "deprotonation_enthalpy_ev": 14.921}
{"substituent": "2-thienyl", "molecule": "O=C(COC(F)(F)F)NCc1cccs1", "product": "O=C(COC(F)(F)F)[N-]Cc1cccs1", "deprotonation_enthalpy_ev": 15.018}
{"substituent": "4-methylphenyl", "molecule": "Cc1ccc(CNC(=O)COC(F)(F)F)cc1", "product": "Cc1ccc(C[N-]C(=O)COC(F)(F)F)cc1", "deprotonation_enthalpy_ev": 15.097}
{"substituent": "aminomethyl", "molecule": "NCCNC(=O)COC(F)(F)F", "product": "NCC[N-]C(=O)COC(F)(F)F", "deprotonation_enthalpy_ev": 15.202}
{"substituent": "H", "molecule": "CNC(=O)COC(F)(F)F", "product": "C[N-]C(=O)COC(F)(F)F", "deprotonation_enthalpy_ev": 15.296}

Proton affinity

{"substituent": "trifluoromethoxy", "molecule": "O=C(O)PCOC(F)(F)F", "product": "O=C(O)[PH2+]COC(F)(F)F", "proton_affinity_ev": 8.127}
{"substituent": "difluoromethyl", "molecule": "O=C(O)PCC(F)F", "product": "O=C(O)[PH2+]CC(F)F", "proton_affinity_ev": 8.397}
{"substituent": "4-cyanophenyl", "molecule": "N#Cc1ccc(CPC(=O)O)cc1", "product": "N#Cc1ccc(C[PH2+]C(=O)O)cc1", "proton_affinity_ev": 8.492}
{"substituent": "fluoromethyl", "molecule": "O=C(O)PCCF", "product": "O=C(O)[PH2+]CCF", "proton_affinity_ev": 8.579}
{"substituent": "H", "molecule": "CPC(=O)O", "product": "C[PH2+]C(=O)O", "proton_affinity_ev": 8.634}
{"substituent": "acetoxy", "molecule": "CC(=O)OCPC(=O)O", "product": "CC(=O)OC[PH2+]C(=O)O", "proton_affinity_ev": 8.813}
{"substituent": "4-aminophenyl", "molecule": "Nc1ccc(CPC(=O)O)cc1", "product": "Nc1ccc(C[PH2+]C(=O)O)cc1", "proton_affinity_ev": 9.011}
{"substituent": "2-oxopropyl", "molecule": "CC(=O)CCPC(=O)O", "product": "CC(=O)CC[PH2+]C(=O)O", "proton_affinity_ev": 9.176}